## Bond dissociation enthalpies, calculated (gas phase, 298.15 K, some bonds left out, machine-learned potential, ±0.6 kcal/mol)

### 1-bromonaphthalene, Brc1cccc2ccccc12

| bond | radicals formed | bond dissociation enthalpy (kcal/mol) |
| --- | --- | --- |
| C-Br | bromine atom, [Br] + [c]1cccc2ccccc12 | 82.3 |
| C-H | Brc1[c]ccc2ccccc12 + hydrogen atom, [H] | 113.8 |
| C-H | Brc1c[c]cc2ccccc12 + hydrogen atom, [H] | 113.0 |
| C-H | Brc1cc[c]c2ccccc12 + hydrogen atom, [H] | 113.6 |
| C-H | Brc1cccc2[c]cccc12 + hydrogen atom, [H] | 113.2 |
| C-H | Brc1cccc2c[c]ccc12 + hydrogen atom, [H] | 113.0 |
| C-H | Brc1cccc2cc[c]cc12 + hydrogen atom, [H] | 112.9 |
| C-H | Brc1cccc2ccc[c]c12 + hydrogen atom, [H] | 113.2 |

### C=C(Cc1sc(CO)cc1C(O)=NO)[N+](=O)[O-]

| bond | radicals formed | bond dissociation enthalpy (kcal/mol) |
| --- | --- | --- |
| C-C | C=[C][N+](=O)[O-] + [CH2]c1sc(CO)cc1C(O)=NO | 92.6 |
| C-C | [CH2]C(=C)[N+](=O)[O-] + OCc1cc(C(O)=NO)[c]s1 | 96.0 |
| C-C | C=C(Cc1s[c]cc1C(O)=NO)[N+](=O)[O-] + [CH2]O | 104.7 |
| C-O | [CH2]c1cc(C(O)=NO)c(CC(=C)[N+](=O)[O-])s1 + hydroxyl radical, [OH] | 78.8 |
| C-C | C=C(Cc1[c]cc(CO)s1)[N+](=O)[O-] + O[C]=NO | 124.9 |
| C-O | C=C(Cc1sc(CO)cc1[C]=NO)[N+](=O)[O-] + hydroxyl radical, [OH] | 110.5 |
| N-O | C=C(Cc1sc(CO)cc1C(=[N])O)[N+](=O)[O-] + hydroxyl radical, [OH] | 67.9 |
| C-H | [CH]=C(Cc1sc(CO)cc1C(O)=NO)[N+](=O)[O-] + hydrogen atom, [H] | 114.7 |
| C-H | C=C([CH]c1sc(CO)cc1C(O)=NO)[N+](=O)[O-] + hydrogen atom, [H] | 80.8 |
| C-H | C=C(Cc1sc([CH]O)cc1C(O)=NO)[N+](=O)[O-] + hydrogen atom, [H] | 83.7 |
| O-H | C=C(Cc1sc(C[O])cc1C(O)=NO)[N+](=O)[O-] + hydrogen atom, [H] | 106.4 |
| C-H | C=C(Cc1sc(CO)[c]c1C(O)=NO)[N+](=O)[O-] + hydrogen atom, [H] | 116.6 |
| O-H | C=C(Cc1sc(CO)cc1C([O])=NO)[N+](=O)[O-] + hydrogen atom, [H] | 88.6 |
| O-H | C=C(Cc1sc(CO)cc1C(O)=N[O])[N+](=O)[O-] + hydrogen atom, [H] | 87.1 |

### COC(=O)c1c(N(C)C[N+](=O)[O-])[nH]c2ncccc12

| bond | radicals formed | bond dissociation enthalpy (kcal/mol) |
| --- | --- | --- |
| C-O | methyl radical, [CH3] + CN(C[N+](=O)[O-])c1[nH]c2ncccc2c1C([O])=O | 88.1 |
| C-O | methoxy radical, C[O] + CN(C[N+](=O)[O-])c1[nH]c2ncccc2c1[C]=O | 100.3 |
| C-C | CO[C]=O + CN(C[N+](=O)[O-])c1[c]c2cccnc2[nH]1 | 118.7 |
| C-N | COC(=O)c1[c][nH]c2ncccc12 + C[N]C[N+](=O)[O-] | 109.3 |
| C-N | COC(=O)c1c([N]C[N+](=O)[O-])[nH]c2ncccc12 + methyl radical, [CH3] | 69.3 |
| C-N | C[N]c1[nH]c2ncccc2c1C(=O)OC + [CH2][N+](=O)[O-] | 70.7 |
| C-H | [CH2]OC(=O)c1c(N(C)C[N+](=O)[O-])[nH]c2ncccc12 + hydrogen atom, [H] | 99.2 |
| C-H | [CH2]N(C[N+](=O)[O-])c1[nH]c2ncccc2c1C(=O)OC + hydrogen atom, [H] | 94.2 |
| C-H | COC(=O)c1c(N(C)[CH][N+](=O)[O-])[nH]c2ncccc12 + hydrogen atom, [H] | 93.0 |
| N-H | COC(=O)C1=C(N(C)C[N+](=O)[O-])[N]c2ncccc21 + hydrogen atom, [H] | 91.9 |
| C-H | COC(=O)c1c(N(C)C[N+](=O)[O-])[nH]c2n[c]ccc12 + hydrogen atom, [H] | 109.1 |
| C-H | COC(=O)c1c(N(C)C[N+](=O)[O-])[nH]c2nc[c]cc12 + hydrogen atom, [H] | 113.9 |
| C-H | COC(=O)c1c(N(C)C[N+](=O)[O-])[nH]c2ncc[c]c12 + hydrogen atom, [H] | 113.6 |

### C#CCC=NN

| bond | radicals formed | bond dissociation enthalpy (kcal/mol) |
| --- | --- | --- |
| C-C | [C]#C + [CH2]C=NN | 107.5 |
| C-C | C#C[CH2] + [CH]=NN | 81.2 |
| N-N | C#CCC=[N] + amino radical, [NH2] | 62.6 |
| C-H | [C]#CCC=NN + hydrogen atom, [H] | 133.5 |
| C-H | C#C[CH]C=NN + hydrogen atom, [H] | 78.5 |
| C-H | C#CC[C]=NN + hydrogen atom, [H] | 102.2 |
| N-H | C#CCC=N[NH] + hydrogen atom, [H] | 90.8 |

### C[Si](C)(C)C(=O)Cc1ccncc1

| bond | radicals formed | bond dissociation enthalpy (kcal/mol) |
| --- | --- | --- |
| C-Si | methyl radical, [CH3] + C[Si](C)C(=O)Cc1ccncc1 | 90.5 |
| C-Si | C[Si](C)C + O=[C]Cc1ccncc1 | 78.0 |
| C-C | C[Si](C)(C)[C]=O + [CH2]c1ccncc1 | 63.7 |
| C-C | [CH2]C(=O)[Si](C)(C)C + [c]1ccncc1 | 96.0 |
| C-H | [CH2][Si](C)(C)C(=O)Cc1ccncc1 + hydrogen atom, [H] | 100.7 |
| C-H | C[Si](C)(C)C(=O)[CH]c1ccncc1 + hydrogen atom, [H] | 85.5 |
| C-H | C[Si](C)(C)C(=O)Cc1[c]cncc1 + hydrogen atom, [H] | 113.0 |
| C-H | C[Si](C)(C)C(=O)Cc1c[c]ncc1 + hydrogen atom, [H] | 107.2 |

### CC(C)c1cc(C#N)cc(Cc2ccccc2)c1

| bond | radicals formed | bond dissociation enthalpy (kcal/mol) |
| --- | --- | --- |
| C-C | methyl radical, [CH3] + C[CH]c1cc(C#N)cc(Cc2ccccc2)c1 | 76.9 |
| C-C | isopropyl radical, C[CH]C + N#Cc1c[c]cc(Cc2ccccc2)c1 | 102.0 |
| C-C | CC(C)c1c[c]cc(Cc2ccccc2)c1 + [C]#N | 134.2 |
| C-C | CC(C)c1c[c]cc(C#N)c1 + benzyl radical, [CH2]c1ccccc1 | 91.7 |
| C-C | [CH2]c1cc(C#N)cc(C(C)C)c1 + phenyl radical, [c]1ccccc1 | 91.2 |
| C-H | [CH2]C(C)c1cc(C#N)cc(Cc2ccccc2)c1 + hydrogen atom, [H] | 101.7 |
| C-H | C[C](C)c1cc(C#N)cc(Cc2ccccc2)c1 + hydrogen atom, [H] | 87.1 |
| C-H | CC(C)c1[c]c(C#N)cc(Cc2ccccc2)c1 + hydrogen atom, [H] | 114.1 |
| C-H | CC(C)c1cc(C#N)[c]c(Cc2ccccc2)c1 + hydrogen atom, [H] | 114.4 |
| C-H | CC(C)c1cc(C#N)cc([CH]c2ccccc2)c1 + hydrogen atom, [H] | 83.4 |
| C-H | CC(C)c1cc(C#N)cc(Cc2[c]cccc2)c1 + hydrogen atom, [H] | 112.6 |
| C-H | CC(C)c1cc(C#N)cc(Cc2c[c]ccc2)c1 + hydrogen atom, [H] | 112.6 |
| C-H | CC(C)c1cc(C#N)cc(Cc2cc[c]cc2)c1 + hydrogen atom, [H] | 113.0 |
| C-H | CC(C)c1[c]c(Cc2ccccc2)cc(C#N)c1 + hydrogen atom, [H] | 112.5 |

### COCCCCOC(F)(F)F

| bond | radicals formed | bond dissociation enthalpy (kcal/mol) |
| --- | --- | --- |
| C-O | methyl radical, [CH3] + [O]CCCCOC(F)(F)F | 84.0 |
| C-O | methoxy radical, C[O] + [CH2]CCCOC(F)(F)F | 86.4 |
| C-C | [CH2]OC + [CH2]CCOC(F)(F)F | 87.4 |
| C-C | [CH2]COC + [CH2]COC(F)(F)F | 92.0 |
| C-C | [CH2]CCOC + [CH2]OC(F)(F)F | 92.0 |
| C-O | [CH2]CCCOC + [O]C(F)(F)F | 100.2 |
| C-O | COCCCC[O] + F[C](F)F | 105.6 |
| C-F | COCCCCO[C](F)F + fluorine atom, [F] | 128.4 |
| C-H | [CH2]OCCCCOC(F)(F)F + hydrogen atom, [H] | 96.5 |
| C-H | CO[CH]CCCOC(F)(F)F + hydrogen atom, [H] | 95.1 |
| C-H | COC[CH]CCOC(F)(F)F + hydrogen atom, [H] | 100.1 |
| C-H | COCC[CH]COC(F)(F)F + hydrogen atom, [H] | 100.3 |
| C-H | COCCC[CH]OC(F)(F)F + hydrogen atom, [H] | 99.0 |

### CC(=O)C1CCCC1Cc1ccccc1

| bond | radicals formed | bond dissociation enthalpy (kcal/mol) |
| --- | --- | --- |
| C-C | methyl radical, [CH3] + O=[C]C1CCCC1Cc1ccccc1 | 84.8 |
| C-C | acetyl radical, C[C]=O + [CH]1CCCC1Cc1ccccc1 | 82.0 |
| C-C | CC(=O)C1[CH]CCC1 + benzyl radical, [CH2]c1ccccc1 | 75.9 |
| C-C | [CH2]C1CCCC1C(C)=O + phenyl radical, [c]1ccccc1 | 103.6 |
| C-H | [CH2]C(=O)C1CCCC1Cc1ccccc1 + hydrogen atom, [H] | 95.8 |
| C-H | CC(=O)[C]1CCCC1Cc1ccccc1 + hydrogen atom, [H] | 87.8 |
| C-H | CC(=O)C1[CH]CCC1Cc1ccccc1 + hydrogen atom, [H] | 97.0 |
| C-H | CC(=O)C1C[CH]CC1Cc1ccccc1 + hydrogen atom, [H] | 97.0 |
| C-H | CC(=O)C1CC[CH]C1Cc1ccccc1 + hydrogen atom, [H] | 96.3 |
| C-H | CC(=O)C1CCC[C]1Cc1ccccc1 + hydrogen atom, [H] | 94.4 |
| C-H | CC(=O)C1CCCC1[CH]c1ccccc1 + hydrogen atom, [H] | 87.7 |
| C-H | CC(=O)C1CCCC1Cc1[c]cccc1 + hydrogen atom, [H] | 111.7 |
| C-H | CC(=O)C1CCCC1Cc1c[c]ccc1 + hydrogen atom, [H] | 112.0 |
| C-H | CC(=O)C1CCCC1Cc1cc[c]cc1 + hydrogen atom, [H] | 112.2 |